Calculated conformers (isolated molecules, atoms numbered as in the SMILES, hydrogens last, from a machine-learned potential, ±0.4 kJ/mol):

**C=C(C)C[C@@](O)(CF)OC**

conformer  shape                                                                                        energy above the lowest (kJ/mol)
1          C1-C2-C4-C5 107°; C2-C4-C5-O6 -172°; C4-C5-O6-H18 168°; C4-C5-C7-F8 -164°; C4-C5-O9-C10 64°  0.0
2          C1-C2-C4-C5 -92°; C2-C4-C5-O6 54°; C4-C5-O6-H18 -38°; C4-C5-C7-F8 -54°; C4-C5-O9-C10 176°    0.3
3          C1-C2-C4-C5 -99°; C2-C4-C5-O6 -63°; C4-C5-O6-H18 -173°; C4-C5-C7-F8 55°; C4-C5-O9-C10 52°    6.1
4          C1-C2-C4-C5 95°; C2-C4-C5-O6 -179°; C4-C5-O6-H18 -47°; C4-C5-C7-F8 -51°; C4-C5-O9-C10 180°   7.7
5          C1-C2-C4-C5 85°; C2-C4-C5-O6 -64°; C4-C5-O6-H18 -52°; C4-C5-C7-F8 61°; C4-C5-O9-C10 -175°    8.7

**C=C(C)C[C@@](O)(CO)OC**

conformer  shape                                                                                                                         energy above the lowest (kJ/mol)
1          C1-C2-C4-C5 108°; C2-C4-C5-O6 -174°; C4-C5-O6-H18 160°; C4-C5-C7-O8 -171°; C5-C7-O8-H21 -63°; hydrogen bond O6-H···O8 2.16 Å  0.0
2          C1-C2-C4-C5 -15°; C2-C4-C5-O6 175°; C4-C5-O6-H18 162°; C4-C5-C7-O8 -172°; C5-C7-O8-H21 -62°; hydrogen bond O6-H···O8 2.19 Å   3.7
3          C1-C2-C4-C5 -97°; C2-C4-C5-O6 -64°; C4-C5-O6-H18 178°; C4-C5-C7-O8 62°; C5-C7-O8-H21 53°                                      7.9
4          C1-C2-C4-C5 112°; C2-C4-C5-O6 -168°; C4-C5-O6-H18 -62°; C4-C5-C7-O8 -163°; C5-C7-O8-H21 46°; hydrogen bond O8-H···O6 2.14 Å   13.7
5          C1-C2-C4-C5 100°; C2-C4-C5-O6 -177°; C4-C5-O6-H18 -26°; C4-C5-C7-O8 -59°; C5-C7-O8-H21 -59°                                   15.1

**C=C(C)C[C@@](O)(OC)C(N)=O**

conformer  shape                                                                                                                         energy above the lowest (kJ/mol)
1          C1-C2-C4-C5 92°; C2-C4-C5-O6 -57°; C4-C5-O6-H19 43°; C4-C5-O7-C8 174°; C4-C5-C9-N10 111°                                      0.0
2          C1-C2-C4-C5 75°; C2-C4-C5-O6 176°; C4-C5-O6-H19 -115°; C4-C5-O7-C8 -172°; C4-C5-C9-N10 -75°; hydrogen bond O6-H···O11 1.96 Å  2.0
3          C1-C2-C4-C5 -8°; C2-C4-C5-O6 68°; C4-C5-O6-H19 -131°; C4-C5-O7-C8 -173°; C4-C5-C9-N10 -60°; hydrogen bond O6-H···O11 1.96 Å   6.0
4          C1-C2-C4-C5 -90°; C2-C4-C5-O6 65°; C4-C5-O6-H19 -114°; C4-C5-O7-C8 -67°; C4-C5-C9-N10 -76°; hydrogen bond O6-H···O11 1.99 Å   7.8

**C=C(C)C[C@@](O)(OC)OC(F)(F)F**

conformer  shape                                                                                      energy above the lowest (kJ/mol)
1          C1-C2-C4-C5 94°; C2-C4-C5-O6 -54°; C4-C5-O6-H21 30°; C4-C5-O7-C8 -179°; C4-C5-O9-C10 92°   0.0
2          C1-C2-C4-C5 97°; C2-C4-C5-O6 -50°; C4-C5-O6-H21 28°; C4-C5-O7-C8 -164°; C4-C5-O9-C10 -79°  3.6
3          C1-C2-C4-C5 -124°; C2-C4-C5-O6 -75°; C4-C5-O6-H21 167°; C4-C5-O7-C8 60°; C4-C5-O9-C10 47°  8.1
4          C1-C2-C4-C5 105°; C2-C4-C5-O6 57°; C4-C5-O6-H21 165°; C4-C5-O7-C8 49°; C4-C5-O9-C10 -172°  9.1
5          C1-C2-C4-C5 107°; C2-C4-C5-O6 180°; C4-C5-O6-H21 37°; C4-C5-O7-C8 -178°; C4-C5-O9-C10 86°  14.7

**C=C(C)C[C@@](O)(OC)Oc1ccccc1**

conformer  shape                                                                                        energy above the lowest (kJ/mol)
1          C1-C2-C4-C5 93°; C2-C4-C5-O6 -56°; C4-C5-O6-H23 39°; C4-C5-O7-C8 179°; C4-C5-O9-C10 57°      0.0
2          C1-C2-C4-C5 92°; C2-C4-C5-O6 -58°; C4-C5-O6-H23 44°; C4-C5-O7-C8 177°; C4-C5-O9-C10 -55°     0.0
3          C1-C2-C4-C5 113°; C2-C4-C5-O6 73°; C4-C5-O6-H23 -142°; C4-C5-O7-C8 -177°; C4-C5-O9-C10 -55°  2.1
4          C1-C2-C4-C5 -125°; C2-C4-C5-O6 -78°; C4-C5-O6-H23 168°; C4-C5-O7-C8 66°; C4-C5-O9-C10 163°   2.7
5          C1-C2-C4-C5 117°; C2-C4-C5-O6 72°; C4-C5-O6-H23 -179°; C4-C5-O7-C8 -59°; C4-C5-O9-C10 166°   11.5

**C=C(C)C[C@@](O)(OC)P(C)C**

conformer  shape                                                                                           energy above the lowest (kJ/mol)
1          C1-C2-C4-C5 92°; C2-C4-C5-O6 -53°; C4-C5-O6-H19 39°; C4-C5-O7-C8 -174°; C4-C5-P9-C10 -47°       0.0
2          C1-C2-C4-C5 108°; C2-C4-C5-O6 71°; C4-C5-O6-H19 179°; C4-C5-O7-C8 -53°; C4-C5-P9-C10 -173°      8.2
3          C1-C2-C4-C5 93°; C2-C4-C5-O6 -55°; C4-C5-O6-H19 47°; C4-C5-O7-C8 66°; C4-C5-P9-C10 74°          9.0
4          C1-C2-C4-C5 10°; C2-C4-C5-O6 -175°; C4-C5-O6-H19 179°; C4-C5-O7-C8 -49°; C4-C5-P9-C10 163°      9.8
5          C1-C2-C4-C5 -124°; C2-C4-C5-O6 -179°; C4-C5-O6-H19 -160°; C4-C5-O7-C8 -166°; C4-C5-P9-C10 -70°  12.9